Bond strengths of N=CCN (calculated, isolated molecules, 298.15 K, ±0.4 kcal/mol)

bond: radicals formed, bond dissociation enthalpy (kcal/mol)
C-C: [CH]=N + [CH2]N, 82.6
C-N: [CH2]C=N + [NH2], 76.0
N-H: [N]=CCN + [H], 90.4
C-H: N=[C]CN + [H], 95.7
C-H: N=C[CH]N + [H], 75.6
N-H: [NH]CC=N + [H], 100.2